Conformers, computed (isolated molecules, atoms numbered as in the SMILES, hydrogens last, from a machine-learned potential, ±0.1 kcal/mol):

NCc1ncc(O)cn1:

conformer: shape, energy above the lowest (kcal/mol)
1: H10-N1-C2-C3 51°; N1-C2-C3-N4 -33°; C5-C6-O7-H15 180°, 0.00
2: H10-N1-C2-C3 167°; N1-C2-C3-N4 -32°; C5-C6-O7-H15 1°, 0.67

16
NCc1ncc(O)cn1 conformer 1, 0.00 kcal/mol
N 2.2216 0.0954 2.0053
C 0.8109 -0.2475 1.9749
C 0.1259 -0.1098 0.6345
N 0.5482 0.8679 -0.1738
C -0.0753 1.0067 -1.3393
C -1.1245 0.1750 -1.7092
O -1.7185 0.3665 -2.9161
C -1.4928 -0.8056 -0.8015
N -0.8724 -0.9536 0.3686
H 2.3474 1.0054 1.5809
H 2.7416 -0.5521 1.4275
H 0.2850 0.3965 2.6833
H 0.6709 -1.2690 2.3210
H 0.2566 1.7947 -2.0033
H -2.4209 -0.2776 -3.0328
H -2.3038 -1.4929 -1.0201

16
NCc1ncc(O)cn1 conformer 2, 0.67 kcal/mol
N -0.9947 0.5223 -2.6077
C -0.0461 1.1935 -1.7312
C 0.1538 0.4136 -0.4623
N -0.8801 -0.2870 -0.0009
C -0.7011 -0.9522 1.1404
C 0.5011 -0.9161 1.8264
O 0.7426 -1.5738 2.9906
C 1.5151 -0.1434 1.2716
N 1.3479 0.5183 0.1327
H -1.2903 1.1448 -3.3457
H -1.8130 0.2613 -2.0734
H -0.3510 2.2077 -1.4396
H 0.9197 1.2807 -2.2244
H -1.5424 -1.5264 1.5149
H -0.0370 -2.0736 3.2434
H 2.4756 -0.0696 1.7651

NCc1ncc([N+](=O)[O-])cn1:

1: H12-N1-C2-C3 50°; N1-C2-C3-N4 149°; C5-C6-N7-O8 0°, 0.00
2: H12-N1-C2-C3 -51°; N1-C2-C3-N4 30°; C5-C6-N7-O8 -179°, 0.50

17
NCc1ncc([N+](=O)[O-])cn1 conformer 1, 0.00 kcal/mol
N 1.8390 -0.2955 2.6329
C 1.5845 -1.0811 1.4428
C 0.6092 -0.4939 0.4505
N 0.8051 -0.7985 -0.8391
C -0.0693 -0.3080 -1.7120
C -1.1251 0.4806 -1.2863
N -2.0800 1.0213 -2.2463
O -1.9003 0.7540 -3.4242
O -2.9932 1.7024 -1.8054
C -1.2592 0.7439 0.0660
N -0.3866 0.2532 0.9409
H 0.9610 -0.0208 3.0535
H 2.3176 0.5613 2.3880
H 1.1859 -2.0538 1.7414
H 2.5172 -1.2780 0.9195
H 0.0677 -0.5368 -2.7590
H -2.0735 1.3498 0.4366

17
NCc1ncc([N+](=O)[O-])cn1 conformer 2, 0.50 kcal/mol
N 2.1399 -1.2920 -1.8256
C 2.1637 -0.7771 -0.4681
C 0.8299 -0.2119 -0.0789
N -0.2541 -0.7510 -0.6451
C -1.4336 -0.2558 -0.2801
C -1.5106 0.7660 0.6489
N -2.8022 1.3153 1.0424
O -2.7977 2.2327 1.8488
O -3.7987 0.8196 0.5391
C -0.3388 1.2526 1.2059
N 0.8400 0.7624 0.8405
H 1.3512 -1.9137 -1.9433
H 2.9826 -1.8144 -2.0170
H 2.4165 -1.5239 0.2978
H 2.8981 0.0212 -0.3837
H -2.3260 -0.6710 -0.7259
H -0.3604 2.0409 1.9445

Nc1ncc(C(=O)O)cn1:

1: H11-N1-C2-N3 8°; C4-C5-C6-O7 -180°; C5-C6-O8-H14 -180°, 0.00
2: H11-N1-C2-N3 172°; C4-C5-C6-O7 -166°; C5-C6-O8-H14 7°, 6.78

15
Nc1ncc(C(=O)O)cn1 conformer 1, 0.00 kcal/mol
N 0.5643 0.5996 3.0261
C 0.2918 0.3451 1.7311
N 1.3336 0.3625 0.8822
C 1.0491 0.0885 -0.3832
C -0.2423 -0.1997 -0.8172
C -0.5891 -0.5019 -2.2120
O -1.7014 -0.7456 -2.6087
O 0.4839 -0.4800 -3.0318
C -1.2394 -0.1826 0.1569
N -0.9943 0.0867 1.4289
H 1.4857 0.9029 3.2730
H -0.1985 0.7043 3.6657
H 1.8756 0.0995 -1.0808
H 0.1458 -0.6863 -3.9119
H -2.2646 -0.3930 -0.1184

15
Nc1ncc(C(=O)O)cn1 conformer 2, 6.78 kcal/mol
N 2.1833 -1.9585 -0.8431
C 1.2541 -1.0537 -0.4778
N -0.0192 -1.3294 -0.8010
C -0.9189 -0.4439 -0.3938
C -0.5915 0.7049 0.3170
C -1.5476 1.7394 0.7780
O -1.2015 2.8199 1.1674
O -2.8628 1.4245 0.7470
C 0.7713 0.8911 0.5669
N 1.6988 0.0305 0.1864
H 3.1499 -1.7240 -0.7267
H 1.9108 -2.7079 -1.4486
H -1.9414 -0.6704 -0.6800
H -2.9838 0.5012 0.5117
H 1.0985 1.7763 1.0964